Relaxed molecules: calculated positions (Å); atoms in the order of the SMILES, hydrogens last

# Cl/C=C/Oc1ccccc1

Positions:
Cl1 2.020 3.329 2.833
C2 2.118 1.828 1.996
C3 1.304 1.559 0.981
O4 1.473 0.413 0.259
C5 0.331 -0.188 -0.219
C6 -0.908 -0.041 0.390
C7 -2.009 -0.703 -0.150
C8 -1.869 -1.509 -1.272
C9 -0.615 -1.655 -1.861
C10 0.488 -0.995 -1.341
H11 2.886 1.151 2.333
H12 0.527 2.236 0.649
H13 -1.013 0.562 1.280
H14 -2.974 -0.592 0.322
H15 -2.727 -2.021 -1.682
H16 -0.498 -2.282 -2.733
H17 1.467 -1.091 -1.785

# CC(=O)OCC(=O)NCN

Positions:
C1 -2.745 -2.180 0.236
C2 -2.094 -1.177 1.138
O3 -2.465 -0.867 2.237
O4 -0.995 -0.643 0.556
C5 -0.299 0.319 1.355
C6 0.930 0.814 0.625
O7 1.635 1.662 1.148
N8 1.183 0.279 -0.585
C9 2.338 0.727 -1.358
N10 2.273 2.072 -1.866
H11 -2.975 -1.721 -0.723
H12 -2.060 -3.005 0.056
H13 -3.652 -2.546 0.703
H14 -0.945 1.167 1.574
H15 0.008 -0.124 2.300
H16 0.529 -0.383 -0.959
H17 2.454 0.030 -2.185
H18 3.213 0.654 -0.718
H19 1.454 2.202 -2.443
H20 2.213 2.720 -1.091